**Enthalpies of isomers of C12H16O2, calculated (gas phase, 298.15 K, from a machine-learned potential, ±0.6 kcal/mol)**

isomer: relative enthalpy (kcal/mol)
COOC/C=C/CCc1ccccc1: 101.9
CC(=O)C[C@@H](O)CCc1ccccc1: 15.8
Cc1ccc(CCCCC(=O)O)cc1: 0.0
O=C(O)CCCCCc1ccccc1: 2.2